Electron affinities of radicals, calculated (isolated molecules, 298.15 K, ±0.6 kcal/mol)

{"radical": "[CH2]C(=O)c1ccc2c(-c3ccccc3)c[nH]c2c1", "anion": "[CH2-]C(=O)c1ccc2c(-c3ccccc3)c[nH]c2c1", "electron_affinity_kcal_per_mol": 47.7}
{"radical": "CC(=O)c1ccc2c(c1)[N]C=C2c1ccccc1", "anion": "CC(=O)c1ccc2c(-c3ccccc3)c[n-]c2c1", "electron_affinity_kcal_per_mol": 67.3}
{"radical": "[CH2]C(=O)c1ccc2c(Br)c[nH]c2c1", "anion": "[CH2-]C(=O)c1ccc2c(Br)c[nH]c2c1", "electron_affinity_kcal_per_mol": 49.5}
{"radical": "CC(=O)c1ccc2c(c1)[N]C=C2Br", "anion": "CC(=O)c1ccc2c(Br)c[n-]c2c1", "electron_affinity_kcal_per_mol": 71.2}
{"radical": "[CH2]C(=O)c1ccc2c(C#N)c[nH]c2c1", "anion": "[CH2-]C(=O)c1ccc2c(C#N)c[nH]c2c1", "electron_affinity_kcal_per_mol": 53.7}
{"radical": "CC(=O)c1ccc2c(c1)[N]C=C2C#N", "anion": "CC(=O)c1ccc2c(C#N)c[n-]c2c1", "electron_affinity_kcal_per_mol": 83.4}
{"radical": "[CH2]C(=O)c1ccc2c(C(C)=O)c[nH]c2c1", "anion": "[CH2-]C(=O)c1ccc2c(C(C)=O)c[nH]c2c1", "electron_affinity_kcal_per_mol": 50.4}
{"radical": "[CH2]C(=O)c1c[nH]c2cc(C(C)=O)ccc12", "anion": "[CH2-]C(=O)c1c[nH]c2cc(C(C)=O)ccc12", "electron_affinity_kcal_per_mol": 48.0}
{"radical": "CC(=O)C1=C[N]c2cc(C(C)=O)ccc21", "anion": "CC(=O)c1ccc2c(C(C)=O)c[n-]c2c1", "electron_affinity_kcal_per_mol": 79.1}